# Electron affinities of radicals, calculated (gas phase, 298.15 K, from a machine-learned potential, ±2 kJ/mol)

| radical | anion | electron affinity (kJ/mol) |
| --- | --- | --- |
| CO[C](O)C(=O)CC(C)C | CO[C-](O)C(=O)CC(C)C | 116.3 |
| O=C([CH]C1CCC1)OO | O=C([CH-]C1CCC1)OO | 208.8 |
| COC(O)C(=O)[CH]C(C)C | COC(O)C(=O)[CH-]C(C)C | 224.9 |
| [O]OC(=O)CC1CCC1 | O=C(CC1CCC1)O[O-] | 234.3 |
| COC1=CC=C(C(F)(F)F)[N]1 | COc1ccc(C(F)(F)F)[n-]1 | 235.1 |
| C#Cc1cccc(N)c1C(=N[O])B(O)O | C#Cc1cccc(N)c1C(=N[O-])B(O)O | 249.2 |
| C#Cc1cccc([NH])c1C(=NO)B(O)O | C#Cc1cccc([NH-])c1C(=NO)B(O)O | 263.2 |
| COC([O])C(=O)CC(C)C | COC([O-])C(=O)CC(C)C | 263.8 |
| [CH2]S(=O)(=O)c1cocc1C(=O)O | [CH2-]S(=O)(=O)c1cocc1C(=O)O | 297.3 |
| O=C([N]C1CCCSC1)c1ccc2nonc2c1 | O=C([N-]C1CCCSC1)c1ccc2nonc2c1 | 349.4 |
| [C]#Cc1cccc(N)c1C(=NO)B(O)O | [C-]#Cc1cccc(N)c1C(=NO)B(O)O | 355.7 |
| O=CCOC(=O)[N]C[N+](=O)[O-] | O=CCOC(=O)[N-]C[N+](=O)[O-] | 377.8 |
| C#Cc1cccc(N)c1C(=NO)B([O])O | C#Cc1cccc(N)c1C(=NO)B([O-])O | 403.2 |
| CS(=O)(=O)c1cocc1C([O])=O | CS(=O)(=O)c1cocc1C(=O)[O-] | 408.0 |